Distorted molecules: computed positions (Å), relaxed positions (Å), forces (eV/Å, ±0.009) and work on the way back, half of force times distance (eV); atoms in the order of the SMILES, hydrogens last

## N=C(CF)C[C@@H]1CO1

N1: at (0.762, -0.967, 2.119); relaxed (0.792, -0.960, 2.130); force (0.960, -1.468, 1.313); work (0.016)
C2: at (0.081, -0.749, 1.094); relaxed (0.096, -0.729, 1.093); force (0.038, 1.580, -0.860); work (0.017)
C3: at (-0.497, -1.787, 0.235); relaxed (-0.517, -1.802, 0.230); force (-0.112, -1.300, -0.350); work (0.012)
F4: at (-0.214, -3.066, 0.739); relaxed (-0.221, -3.052, 0.734); force (0.018, 0.575, -0.331); work (0.005)
C5: at (-0.130, 0.704, 0.621); relaxed (-0.146, 0.687, 0.647); force (-0.559, -1.347, 1.099); work (0.030)
C6: at (0.566, 0.990, -0.636); relaxed (0.570, 0.994, -0.639); force (0.787, -0.059, -1.275); work (0.003)
C7: at (0.002, 1.888, -1.645); relaxed (0.002, 1.901, -1.632); force (-0.665, 0.137, 0.366); work (0.003)
O8: at (-0.062, 0.475, -1.857); relaxed (-0.044, 0.484, -1.829); force (0.217, 0.207, 0.612); work (0.011)
H9: at (0.863, -2.008, 2.259); relaxed (0.866, -1.967, 2.276); force (-0.220, 1.276, -0.089); work (0.025)
H10: at (-0.151, -1.711, -0.793); relaxed (-0.143, -1.738, -0.791); force (0.222, -0.108, 0.000); work (0.002)
H11: at (-1.564, -1.702, 0.207); relaxed (-1.602, -1.691, 0.207); force (-0.732, 0.113, 0.014); work (0.015)
H12: at (0.218, 1.334, 1.427); relaxed (0.210, 1.347, 1.437); force (0.182, 0.221, 0.133); work (0.001)
H13: at (-1.195, 0.856, 0.506); relaxed (-1.214, 0.859, 0.495); force (-0.370, 0.213, -0.164); work (0.005)
H14: at (1.655, 0.834, -0.613); relaxed (1.648, 0.871, -0.618); force (-0.503, 0.137, -0.139); work (0.005)
H15: at (0.657, 2.413, -2.324); relaxed (0.658, 2.432, -2.309); force (-0.005, 0.112, -0.037); work (0.001)
H16: at (-0.972, 2.364, -1.408); relaxed (-0.956, 2.363, -1.432); force (0.742, -0.287, -0.293); work (0.010)

Sum of the work: 0.161 eV. Energy above the relaxed shape: 0.160 eV

## OC[C@@H]1C[C@H]1c1ccc(F)cc1

O1: at (-0.570, -3.467, 0.745); relaxed (-0.529, -3.477, 0.715); force (-0.137, -0.188, -1.026); work (0.014)
C2: at (-0.410, -2.540, 1.767); relaxed (-0.405, -2.556, 1.785); force (0.997, -0.615, 1.989); work (0.025)
C3: at (0.219, -1.265, 1.345); relaxed (0.239, -1.271, 1.366); force (1.589, -0.306, -0.030); work (0.016)
C4: at (-0.048, -0.004, 2.123); relaxed (-0.059, -0.019, 2.128); force (-0.777, -0.654, 0.192); work (0.010)
C5: at (-0.646, -0.241, 0.728); relaxed (-0.629, -0.202, 0.741); force (2.431, 2.125, -0.459); work (0.059)
C6: at (-0.116, 0.643, -0.394); relaxed (-0.146, 0.624, -0.391); force (-2.015, -0.929, -0.175); work (0.039)
C7: at (-1.068, 1.067, -1.386); relaxed (-1.050, 1.072, -1.354); force (0.555, -0.875, 1.818); work (0.032)
C8: at (-0.678, 1.848, -2.425); relaxed (-0.638, 1.854, -2.429); force (2.099, 0.682, -0.158); work (0.044)
C9: at (0.682, 2.202, -2.512); relaxed (0.700, 2.183, -2.528); force (-0.291, 0.377, -1.207); work (0.003)
F10: at (1.120, 2.990, -3.573); relaxed (1.111, 2.941, -3.559); force (-0.646, -0.929, 1.278); work (0.035)
C11: at (1.601, 1.744, -1.607); relaxed (1.630, 1.760, -1.596); force (2.663, 1.264, -0.759); work (0.045)
C12: at (1.217, 0.981, -0.536); relaxed (1.198, 0.980, -0.530); force (-1.003, -0.180, 0.249); work (0.010)
H13: at (-0.928, -2.985, -0.013); relaxed (-0.929, -3.011, -0.023); force (0.088, -0.282, 0.148); work (0.003)
H14: at (-1.357, -2.310, 2.232); relaxed (-1.383, -2.341, 2.233); force (-0.533, 0.083, 0.277); work (0.006)
H15: at (0.223, -3.055, 2.566); relaxed (0.199, -3.060, 2.539); force (-0.752, 0.666, -1.014); work (0.021)
H16: at (1.242, -1.390, 0.928); relaxed (1.233, -1.371, 0.950); force (-0.832, 0.222, 0.234); work (0.008)
H17: at (0.749, 0.715, 2.253); relaxed (0.729, 0.712, 2.239); force (-0.088, -0.007, -0.222); work (0.002)
H18: at (-0.747, -0.075, 2.968); relaxed (-0.743, -0.087, 2.961); force (0.405, 0.006, -0.429); work (0.002)
H19: at (-1.666, -0.432, 0.703); relaxed (-1.688, -0.429, 0.705); force (-1.707, -0.292, -0.096); work (0.018)
H20: at (-2.114, 0.782, -1.281); relaxed (-2.096, 0.807, -1.265); force (0.282, 0.028, 0.015); work (0.003)
H21: at (-1.335, 2.212, -3.148); relaxed (-1.335, 2.204, -3.175); force (-1.005, 0.436, -1.017); work (0.012)
H22: at (2.700, 2.027, -1.713); relaxed (2.666, 2.039, -1.708); force (-1.714, -0.334, -0.009); work (0.027)
H23: at (1.944, 0.699, 0.188); relaxed (1.926, 0.651, 0.199); force (0.391, -0.298, 0.400); work (0.006)

Sum of the work: 0.441 eV. Energy above the relaxed shape: 0.447 eV

## CP(C)[C@@H](Cl)CCc1ccc([N+](=O)[O-])cc1

C1: at (0.708, 0.361, 3.819); relaxed (0.753, 0.419, 3.714); force (3.912, 6.410, -4.073); work (0.488)
P2: at (-0.323, 1.537, 2.575); relaxed (-0.214, 1.492, 2.590); force (2.844, -2.348, -1.619); work (0.196)
C3: at (-1.797, 1.669, 3.485); relaxed (-1.789, 1.589, 3.521); force (0.378, -4.733, -0.809); work (0.176)
C4: at (-0.739, 0.084, 1.097); relaxed (-0.644, 0.279, 1.260); force (4.375, 1.947, 4.174); work (0.738)
Cl5: at (-1.435, -1.364, 1.818); relaxed (-1.390, -1.257, 1.856); force (0.081, -0.282, -0.079); work (-0.015)
C6: at (-1.649, 0.815, 0.250); relaxed (-1.538, 0.904, 0.199); force (5.898, 2.915, -3.339); work (0.542)
C7: at (-1.703, -0.013, -0.982); relaxed (-1.772, 0.018, -1.029); force (-6.799, -0.550, -3.214); work (0.302)
C8: at (-0.593, -0.489, -1.806); relaxed (-0.487, -0.371, -1.704); force (4.950, 4.635, 0.596); work (0.566)
C9: at (0.278, 0.566, -2.435); relaxed (0.218, 0.561, -2.469); force (-2.004, -4.149, 0.186); work (0.067)
C10: at (1.423, 0.205, -3.124); relaxed (1.428, 0.235, -3.061); force (-0.847, -2.480, 2.046); work (0.025)
C11: at (2.000, -1.062, -2.987); relaxed (1.927, -1.047, -2.879); force (-7.498, -1.029, 4.422); work (0.505)
N12: at (3.164, -1.430, -3.542); relaxed (3.207, -1.404, -3.500); force (-0.623, -6.568, 3.109); work (-0.033)
O13: at (3.556, -2.592, -3.321); relaxed (3.616, -2.545, -3.341); force (-0.116, -0.194, -0.389); work (-0.004)
O14: at (3.773, -0.629, -4.049); relaxed (3.789, -0.539, -4.139); force (5.139, 6.163, -4.743); work (0.532)
C15: at (1.246, -2.023, -2.115); relaxed (1.257, -2.000, -2.130); force (1.856, 5.816, -3.246); work (0.101)
C16: at (0.121, -1.623, -1.501); relaxed (0.048, -1.650, -1.542); force (-2.182, -0.778, -0.922); work (0.109)
H17: at (1.688, 0.131, 3.234); relaxed (1.676, 0.113, 3.222); force (-1.775, 0.196, 1.306); work (0.001)
H18: at (0.884, 1.014, 4.659); relaxed (1.020, 0.997, 4.599); force (0.336, -0.072, 0.358); work (0.013)
H19: at (0.141, -0.379, 4.018); relaxed (0.195, -0.467, 4.016); force (-3.562, -5.406, 1.444); work (0.140)
H20: at (-1.576, 2.150, 4.310); relaxed (-1.602, 2.141, 4.441); force (1.307, 2.300, 4.392); work (0.260)
H21: at (-2.160, 0.686, 3.758); relaxed (-2.177, 0.601, 3.769); force (0.053, -0.465, 0.349); work (0.021)
H22: at (-2.612, 2.112, 3.158); relaxed (-2.533, 2.139, 2.949); force (-3.458, 2.463, -2.504); work (0.158)
H23: at (0.417, -0.069, 0.729); relaxed (0.301, -0.034, 0.812); force (-3.239, -0.007, 0.530); work (0.210)
H24: at (-2.451, 1.232, 0.743); relaxed (-2.499, 1.166, 0.643); force (-2.370, 0.182, 0.505); work (0.026)
H25: at (-0.921, 1.910, -0.031); relaxed (-1.058, 1.836, -0.112); force (-2.069, -2.934, 0.689); work (0.222)
H26: at (-2.392, -0.860, -0.713); relaxed (-2.317, -0.877, -0.732); force (0.989, 0.018, -0.027); work (0.037)
H27: at (-2.477, 0.427, -1.756); relaxed (-2.403, 0.566, -1.731); force (1.403, -0.062, 1.191); work (0.062)
H28: at (-0.156, 1.499, -2.495); relaxed (-0.187, 1.556, -2.606); force (-0.495, 2.056, -0.374); work (0.087)
H29: at (1.916, 0.829, -3.717); relaxed (1.984, 0.944, -3.655); force (1.878, 2.988, -2.199); work (0.167)
H30: at (1.705, -2.875, -1.993); relaxed (1.681, -2.985, -2.016); force (1.926, -4.524, 0.890); work (0.215)
H31: at (-0.496, -2.310, -1.016); relaxed (-0.486, -2.376, -0.944); force (-0.286, -1.509, 1.352); work (0.097)

Sum of the work: 6.013 eV. Energy above the relaxed shape: 6.216 eV

## C=C[C@@H](CC(C)=O)OC(C)=N

C1: at (0.968, -2.150, -2.372); relaxed (0.997, -2.141, -2.419); force (1.087, 1.005, -1.442); work (0.054)
C2: at (1.192, -0.943, -1.774); relaxed (1.219, -0.964, -1.841); force (0.606, -3.698, -2.766); work (0.140)
C3: at (0.493, -0.493, -0.627); relaxed (0.476, -0.491, -0.634); force (-3.502, -2.547, 0.986); work (0.024)
C4: at (1.274, -0.336, 0.562); relaxed (1.416, -0.349, 0.565); force (6.141, 0.791, 2.278); work (0.434)
C5: at (0.747, 0.090, 1.899); relaxed (0.718, 0.167, 1.809); force (-0.255, 10.939, -3.666); work (0.590)
C6: at (-0.042, -0.757, 2.570); relaxed (-0.008, -0.846, 2.651); force (-0.714, -5.192, 5.206); work (0.430)
O7: at (0.727, 1.400, 2.189); relaxed (0.763, 1.343, 2.100); force (0.923, -5.526, -0.897); work (0.214)
O8: at (-0.055, 0.767, -0.886); relaxed (-0.054, 0.805, -0.959); force (3.627, -0.200, -3.173); work (0.114)
C9: at (-1.158, 1.119, -0.472); relaxed (-1.249, 1.139, -0.430); force (-8.684, 3.830, 4.065); work (0.519)
C10: at (-1.622, 2.661, -0.740); relaxed (-1.578, 2.558, -0.767); force (2.556, -3.151, 1.607); work (0.197)
N11: at (-1.967, 0.423, 0.240); relaxed (-1.928, 0.311, 0.254); force (5.505, -3.558, -2.273); work (0.291)
H12: at (0.241, -2.811, -1.961); relaxed (0.233, -2.811, -2.045); force (-0.568, -0.511, -0.030); work (0.004)
H13: at (1.498, -2.464, -3.382); relaxed (1.569, -2.465, -3.276); force (-0.986, 0.697, 2.528); work (0.099)
H14: at (2.011, -0.493, -2.200); relaxed (1.981, -0.293, -2.224); force (1.608, 2.023, -0.620); work (0.186)
H15: at (-0.249, -1.389, -0.500); relaxed (-0.348, -1.164, -0.407); force (0.290, 2.242, 0.272); work (0.251)
H16: at (1.738, -1.269, 0.832); relaxed (1.852, -1.330, 0.763); force (0.212, -1.010, -0.403); work (0.057)
H17: at (2.267, 0.293, 0.295); relaxed (2.208, 0.352, 0.307); force (-2.380, -0.837, 0.662); work (0.049)
H18: at (-0.774, -1.364, 2.134); relaxed (-0.722, -1.389, 2.034); force (-0.482, -0.898, -1.975); work (0.097)
H19: at (0.742, -1.484, 2.993); relaxed (0.709, -1.563, 3.054); force (-1.150, 0.283, -0.119); work (0.004)
H20: at (-0.621, -0.425, 3.398); relaxed (-0.528, -0.348, 3.464); force (0.231, 1.174, 0.852); work (0.084)
H21: at (-0.812, 3.186, -0.173); relaxed (-0.848, 3.211, -0.293); force (-1.259, 0.300, -0.492); work (0.056)
H22: at (-2.670, 2.708, -0.418); relaxed (-2.574, 2.817, -0.421); force (0.741, 0.457, -0.173); work (0.061)
H23: at (-1.434, 2.671, -1.768); relaxed (-1.513, 2.707, -1.843); force (-0.200, 1.137, -1.692); work (0.092)
H24: at (-2.729, 0.676, 0.713); relaxed (-2.790, 0.747, 0.559); force (-3.346, 2.253, 1.263); work (0.085)

Sum of the work: 4.129 eV. Energy above the relaxed shape: 4.235 eV

## C=CC/C=C/C=C\C=C\CC#N

C1: at (2.806, -0.570, -2.464); relaxed (2.808, -0.561, -2.483); force (-0.129, 1.180, -0.175); work (0.007)
C2: at (1.818, 0.320, -2.610); relaxed (1.842, 0.351, -2.564); force (3.941, 2.567, 2.151); work (0.137)
C3: at (2.030, 1.830, -2.156); relaxed (1.995, 1.779, -2.146); force (-1.963, -2.437, -0.022); work (0.096)
C4: at (1.060, 2.173, -1.015); relaxed (1.108, 2.187, -1.005); force (2.898, 3.374, -2.243); work (0.082)
C5: at (0.381, 1.351, -0.310); relaxed (0.370, 1.351, -0.260); force (-4.073, -1.797, 3.708); work (0.115)
C6: at (-0.558, 1.847, 0.834); relaxed (-0.459, 1.810, 0.836); force (1.427, -0.025, -0.718); work (0.070)
C7: at (-1.318, 1.096, 1.663); relaxed (-1.240, 1.039, 1.622); force (2.825, -3.507, -4.298); work (0.298)
C8: at (-1.378, -0.436, 1.440); relaxed (-1.396, -0.397, 1.500); force (-0.681, 2.065, 1.692); work (0.097)
C9: at (-2.148, -1.134, 2.280); relaxed (-2.181, -1.113, 2.315); force (-0.790, 0.553, 0.182); work (0.022)
C10: at (-2.429, -2.619, 2.167); relaxed (-2.388, -2.600, 2.231); force (2.626, -0.089, 2.705); work (0.140)
C11: at (-1.675, -3.285, 1.106); relaxed (-1.650, -3.224, 1.135); force (-1.016, 0.962, 1.104); work (0.033)
N12: at (-1.041, -3.682, 0.241); relaxed (-1.059, -3.697, 0.262); force (0.805, -0.680, -1.085); work (-0.014)
H13: at (2.624, -1.539, -2.822); relaxed (2.649, -1.582, -2.797); force (0.064, -1.360, -0.177); work (0.028)
H14: at (3.805, -0.315, -2.101); relaxed (3.787, -0.305, -2.096); force (-0.460, -0.049, -0.076); work (0.004)
H15: at (0.903, 0.033, -2.940); relaxed (0.870, 0.061, -2.949); force (-2.580, -0.648, -1.061); work (0.038)
H16: at (3.038, 1.972, -1.797); relaxed (3.037, 1.972, -1.878); force (0.361, 0.081, -0.201); work (0.008)
H17: at (1.811, 2.429, -3.038); relaxed (1.778, 2.433, -2.996); force (0.193, 0.406, 0.152); work (0.001)
H18: at (1.074, 3.256, -0.738); relaxed (1.081, 3.248, -0.775); force (-0.234, -0.878, -0.229); work (0.007)
H19: at (0.335, 0.280, -0.497); relaxed (0.401, 0.291, -0.479); force (0.245, 0.249, -0.117); work (0.008)
H20: at (-0.496, 2.924, 1.044); relaxed (-0.439, 2.876, 1.032); force (-0.059, -0.387, -0.276); work (0.009)
H21: at (-1.839, 1.529, 2.410); relaxed (-1.805, 1.518, 2.412); force (-1.722, 1.050, 2.309); work (-0.033)
H22: at (-0.817, -0.985, 0.707); relaxed (-0.858, -0.910, 0.711); force (0.242, 0.378, -0.427); work (0.008)
H23: at (-2.720, -0.538, 3.049); relaxed (-2.726, -0.619, 3.111); force (0.541, -1.090, -0.734); work (0.020)
H24: at (-3.452, -2.764, 2.102); relaxed (-3.448, -2.827, 2.100); force (-1.943, -0.517, -0.427); work (0.013)
H25: at (-2.115, -3.099, 3.186); relaxed (-2.084, -3.080, 3.163); force (-0.517, 0.600, -1.738); work (0.018)

Sum of the work: 1.212 eV. Energy above the relaxed shape: 1.228 eV